**Conformers, calculated (gas phase, atoms numbered as in the SMILES, hydrogens last, machine-learned potential, ±0.4 kJ/mol)**

**CO/C=C/C=C\SC**

conformer	shape	ΔE (kJ/mol)
1	C1-O2-C3-C4 1°; C3-C4-C5-C6 178°; C5-C6-S7-C8 152°	0.0
2	C1-O2-C3-C4 0°; C3-C4-C5-C6 -180°; C5-C6-S7-C8 180°	0.6
3	C1-O2-C3-C4 -179°; C3-C4-C5-C6 -177°; C5-C6-S7-C8 -152°	10.0

**CO/C=C\C=C/SC**

conformer	shape	ΔE (kJ/mol)
1	C1-O2-C3-C4 173°; C3-C4-C5-C6 175°; C5-C6-S7-C8 159°	0.0
2	C1-O2-C3-C4 172°; C3-C4-C5-C6 175°; C5-C6-S7-C8 154°	0.0
3	C1-O2-C3-C4 170°; C3-C4-C5-C6 -178°; C5-C6-S7-C8 180°	0.6